## Computed dissociation curves (gas phase, molecules kept rigid in the shapes that they have in contact, zero with the same shapes far apart, ±0.004 eV)

### CO[SiH2]C=O and CC(N)=O (acetamide), Si···O

distance (Å): interaction energy (eV)
2.12: -0.348
2.32: -0.557
2.52: -0.607
2.72: -0.577
2.92: -0.513
3.22: -0.402
3.52: -0.304
4.02: -0.186
4.52: -0.117
5.52: -0.050
6.52: -0.023
8.52: -0.009

### COC (dimethyl ether) and c1ccc2ccccc2c1 (naphthalene), C···C

3.31: -0.087
3.51: -0.152
3.71: -0.166
3.91: -0.156
4.11: -0.137
4.41: -0.105
4.71: -0.078
5.21: -0.046
5.71: -0.028
6.71: -0.011
7.71: -0.005
9.71: -0.001

### CNOC(C)=O and CF (fluoromethane), O···C

2.88: -0.060
3.08: -0.157
3.28: -0.178
3.48: -0.167
3.68: -0.145
3.98: -0.110
4.28: -0.082
4.78: -0.050
5.28: -0.032
6.28: -0.014
7.28: -0.007
9.28: -0.003

### O=C=C/C=C/Cl and N (ammonia), C···N

3.03: -0.098
3.23: -0.156
3.43: -0.169
3.63: -0.162
3.83: -0.146
4.13: -0.119
4.43: -0.095
4.93: -0.064
5.43: -0.045
6.43: -0.023
7.43: -0.013
9.43: -0.006